Bonds broken and formed (computed, gas phase, 298.15 K, bond dissociation enthalpies in kcal/mol, from a machine-learned potential, ±0.5 kcal/mol)

CC(=O)OC(Cc1ccc(C(F)(F)F)cc1)=NO + ClCl (chlorine) -> Cl (hydrogen chloride) + CC(=O)OC(Cc1ccc(C(F)(F)F)c(Cl)c1)=NO: ΔH -25.9 kcal/mol
  broken: H-C in CC(=O)OC(Cc1ccc(C(F)(F)F)cc1)=NO 114.2, Cl-Cl in ClCl (chlorine) 57.8
  formed: H-Cl in Cl (hydrogen chloride) 103.0, C-Cl in CC(=O)OC(Cc1ccc(C(F)(F)F)c(Cl)c1)=NO 94.9

CC(=O)OCC(=NO)C(N)=O + O (water) -> CC(=O)OCC(=NO)C(=O)O + N (ammonia): ΔH 4.7 kcal/mol
  broken: C-N in CC(=O)OCC(=NO)C(N)=O 101.4, O-H in O (water) 118.6
  formed: C-O in CC(=O)OCC(=NO)C(=O)O 108.1, N-H in N (ammonia) 107.2

CC(C#N)=NO + F (hydrogen fluoride) -> CF (fluoromethane) + N#CC=NO: ΔH 19.8 kcal/mol
  broken: C-C in CC(C#N)=NO 98.0, F-H in F (hydrogen fluoride) 136.3
  formed: C-F in CF (fluoromethane) 110.3, C-H in N#CC=NO 104.2